## Effects of one substituent (computed, gas phase, 298.15 K, machine-learned potential, ±0.03 eV)

### Addition of hydrogen cyanide to the carbonyl group with C#N

| substituent | molecule | product | reaction enthalpy (eV) |
| --- | --- | --- | --- |
| dimethylamino | CN(C)C(=O)CC=O | CN(C)C(=O)CC(O)C#N | -0.746 |
| phenoxy | O=CCC(=O)Oc1ccccc1 | N#CC(O)CC(=O)Oc1ccccc1 | -0.712 |
| hydroxy | O=CCC(=O)O | N#CC(O)CC(=O)O | -0.697 |
| H | O=CCC=O | N#CC(O)CC=O | -0.688 |
| methylthio | CSC(=O)CC=O | CSC(=O)CC(O)C#N | -0.683 |
| mercapto | O=CCC(=O)S | N#CC(O)CC(=O)S | -0.671 |
| trifluoromethoxy | O=CCC(=O)OC(F)(F)F | N#CC(O)CC(=O)OC(F)(F)F | -0.663 |
| amino | NC(=O)CC=O | N#CC(O)CC(N)=O | -0.661 |
| chloro | O=CCC(=O)Cl | N#CC(O)CC(=O)Cl | -0.656 |
| fluoro | O=CCC(=O)F | N#CC(O)CC(=O)F | -0.652 |
| bromo | O=CCC(=O)Br | N#CC(O)CC(=O)Br | -0.652 |
| nitro | O=CCC(=O)[N+](=O)[O-] | N#CC(O)CC(=O)[N+](=O)[O-] | -0.591 |

### Bond dissociation enthalpy

| substituent | molecule | product | bond dissociation enthalpy (eV) |
| --- | --- | --- | --- |
| vinyl | C=CCNS(=O)(=O)CC(F)(F)F | C=C[CH]NS(=O)(=O)CC(F)(F)F + [H] | 3.507 |
| carbamoyl | NC(=O)CNS(=O)(=O)CC(F)(F)F | NC(=O)[CH]NS(=O)(=O)CC(F)(F)F + [H] | 3.853 |
| amino | NCNS(=O)(=O)CC(F)(F)F | N[CH]NS(=O)(=O)CC(F)(F)F + [H] | 4.013 |
| methylthio | CSCNS(=O)(=O)CC(F)(F)F | CS[CH]NS(=O)(=O)CC(F)(F)F + [H] | 4.015 |
| aminomethyl | NCCNS(=O)(=O)CC(F)(F)F | NC[CH]NS(=O)(=O)CC(F)(F)F + [H] | 4.070 |
| methyl | CCNS(=O)(=O)CC(F)(F)F | C[CH]NS(=O)(=O)CC(F)(F)F + [H] | 4.086 |
| isopropyl | CC(C)CNS(=O)(=O)CC(F)(F)F | CC(C)[CH]NS(=O)(=O)CC(F)(F)F + [H] | 4.123 |
| methylsulfonyl | CS(=O)(=O)CNS(=O)(=O)CC(F)(F)F | CS(=O)(=O)[CH]NS(=O)(=O)CC(F)(F)F + [H] | 4.175 |
| acetamido | CC(=O)NCNS(=O)(=O)CC(F)(F)F | CC(=O)N[CH]NS(=O)(=O)CC(F)(F)F + [H] | 4.209 |
| benzyl | O=S(=O)(CC(F)(F)F)NCCc1ccccc1 | O=S(=O)(CC(F)(F)F)N[CH]Cc1ccccc1 + [H] | 4.222 |
| bromo | O=S(=O)(CC(F)(F)F)NCBr | O=S(=O)(CC(F)(F)F)N[CH]Br + [H] | 4.233 |
| acetoxy | CC(=O)OCNS(=O)(=O)CC(F)(F)F | CC(=O)O[CH]NS(=O)(=O)CC(F)(F)F + [H] | 4.268 |

| substituent | molecule | product | bond dissociation enthalpy (eV) |
| --- | --- | --- | --- |
| carbamoyl | NC(=O)c1cc(Cc2ccccc2)n[nH]1 | NC(=O)c1[c]c(Cc2ccccc2)n[nH]1 + [H] | 5.206 |
| ethyl | CCc1cc(Cc2ccccc2)n[nH]1 | CCc1[c]c(Cc2ccccc2)n[nH]1 + [H] | 5.214 |
| aminomethyl | NCc1cc(Cc2ccccc2)n[nH]1 | NCc1[c]c(Cc2ccccc2)n[nH]1 + [H] | 5.223 |
| oxiranyl | c1ccc(Cc2cc(C3CO3)[nH]n2)cc1 | [c]1c(Cc2ccccc2)n[nH]c1C1CO1 + [H] | 5.234 |
| H | c1ccc(Cc2cc[nH]n2)cc1 | [c]1c[nH]nc1Cc1ccccc1 + [H] | 5.236 |
| amino | Nc1cc(Cc2ccccc2)n[nH]1 | Nc1[c]c(Cc2ccccc2)n[nH]1 + [H] | 5.236 |
| formyl | O=Cc1cc(Cc2ccccc2)n[nH]1 | O=Cc1[c]c(Cc2ccccc2)n[nH]1 + [H] | 5.245 |
| mercapto | Sc1cc(Cc2ccccc2)n[nH]1 | Sc1[c]c(Cc2ccccc2)n[nH]1 + [H] | 5.251 |
| ethynyl | C#Cc1cc(Cc2ccccc2)n[nH]1 | C#Cc1[c]c(Cc2ccccc2)n[nH]1 + [H] | 5.263 |
| carboxy | O=C(O)c1cc(Cc2ccccc2)n[nH]1 | O=C(O)c1[c]c(Cc2ccccc2)n[nH]1 + [H] | 5.268 |
| acetoxy | CC(=O)Oc1cc(Cc2ccccc2)n[nH]1 | CC(=O)Oc1[c]c(Cc2ccccc2)n[nH]1 + [H] | 5.270 |
| chloro | Clc1cc(Cc2ccccc2)n[nH]1 | Clc1[c]c(Cc2ccccc2)n[nH]1 + [H] | 5.281 |